Tautomers, computed (isolated molecules, 298.15 K, ±1.5 to 3 kJ/mol)

| tautomer A | tautomer B | ΔH (A to B) (kJ/mol) | ΔG (A to B) (kJ/mol) |
| --- | --- | --- | --- |
| Nc1cccc(C(=O)CF)c1 | Nc1cccc(C(O)=CF)c1 | 34.4 | 35.8 |
| Cc1ncccc1Cl | C=C1NC=CC=C1Cl | 94.0 | 94.4 |
| O=C(Nc1cccnc1)NC1CC2CCCCC2O1 | OC(=NC1CC2CCCCC2O1)Nc1cccnc1 | 55.6 | 57.6 |
| O=C(Nc1cccnc1)NC1CC2CCCCC2O1 | OC(=Nc1cccnc1)NC1CC2CCCCC2O1 | 65.2 | 64.8 |